Bonds broken and formed (calculated, gas phase, 298.15 K, bond dissociation enthalpies in kJ/mol, ±2 kJ/mol)

NC(=O)c1csc(C(N)=O)n1 + O → NC(=O)c1nc(O)cs1 + NC=O
Broken: C-C in NC(=O)c1csc(C(N)=O)n1 440.9, O-H in O 496.4
Formed: C-O in NC(=O)c1nc(O)cs1 482.3, C-H in NC=O 392.6
ΔH = 937.3 - 874.9 = 62.4 kJ/mol

NC(=O)c1csc(C2CC2)n1 + [H][H] → NC(=O)c1cscn1 + C1CC1
Broken: C-C in NC(=O)c1csc(C2CC2)n1 483.4, H-H in [H][H] 435.4
Formed: C-H in NC(=O)c1cscn1 469.9, C-H in C1CC1 454.7
ΔH = 918.8 - 924.6 = -5.8 kJ/mol

NC(=O)c1csc(Cc2ccccc2)n1 + C → CCc1nc(C(N)=O)cs1 + c1ccccc1
Broken: C-C in NC(=O)c1csc(Cc2ccccc2)n1 377.1, C-H in C 438.0
Formed: C-C in CCc1nc(C(N)=O)cs1 323.8, C-H in c1ccccc1 471.0
ΔH = 815.1 - 794.8 = 20.3 kJ/mol

NC(=O)c1csc([N+](=O)[O-])n1 + N → Nc1csc([N+](=O)[O-])n1 + NC=O
Broken: C-C in NC(=O)c1csc([N+](=O)[O-])n1 445.9, N-H in N 448.6
Formed: C-N in Nc1csc([N+](=O)[O-])n1 455.4, C-H in NC=O 392.6
ΔH = 894.5 - 848.0 = 46.5 kJ/mol